**Computed molecules in contact (gas phase, best geometry found, against the relaxed molecules far apart, ±0.1 kcal/mol)**

{"pair": "CC/C=N/O with C1CCOC1", "interaction_energy_kcal_per_mol": -4.6, "closest_contact": "H···O 2.21 Å"}